# Spider of single atoms of Cl, Na and O, Na13Cl13O13, computed

Start (Å):
O 2.53 -0.01 0.02
Cl 1.52 1.95 -0.10
Cl -0.58 2.19 0.08
Cl -2.05 0.94 0.06
O -2.03 -0.92 0.07
Na -0.52 -2.31 -0.03
Na 1.60 -1.87 0.05
Cl 4.35 1.89 1.09
Cl 6.09 2.52 1.87
Na 7.49 3.16 0.05
O 8.97 3.87 -1.54
Cl 1.81 4.31 1.19
O 2.52 6.15 1.92
Na 2.94 7.58 0.17
O 3.76 8.96 -1.55
Cl -1.72 4.33 1.21
O -2.61 6.06 1.93
Na -3.20 7.53 0.19
Na -3.71 8.88 -1.62
Na -4.47 1.84 1.00
Na -6.12 2.61 1.94
O -7.59 3.01 0.15
Cl -8.97 3.54 -1.56
Cl -4.33 -1.79 1.05
O -6.09 -2.51 1.92
O -7.48 -3.18 0.18
O -8.96 -3.76 -1.74
O -1.80 -4.20 1.02
Cl -2.42 -6.10 1.92
Na -3.14 -7.58 0.16
Na -3.64 -8.99 -1.52
Na 1.85 -4.27 1.16
Cl 2.66 -6.07 1.91
Na 3.16 -7.53 0.13
Na 3.78 -9.04 -1.65
O 4.21 -1.81 1.14
Cl 6.12 -2.48 1.90
O 7.62 -2.97 0.14
Cl 9.02 -3.65 -1.65

Relaxed: Na13Cl13O9 and 2 O2
Energy released: 5265 kJ/mol, ±2%

Heated to 2200 K, 1.5 ps at each temperature: Na10Cl10O6, Na3Cl2O2, 2 O2 and ClO